Conformers (calculated, gas phase, atoms numbered as in the SMILES, hydrogens last, machine-learned potential, ±0.1 kcal/mol)

COc1c(OC(F)(F)F)cnc2c([N+](=O)[O-])[nH]nc12

conformer	shape	relative energy (kcal/mol)
1	C1-O2-C3-C4 -180°; C3-C4-O5-C6 97°; C4-O5-C6-F7 65°; C12-C13-N14-O15 -180°	0.00
2	C1-O2-C3-C4 177°; C3-C4-O5-C6 -69°; C4-O5-C6-F7 111°; C12-C13-N14-O15 180°	1.74
3	C1-O2-C3-C4 179°; C3-C4-O5-C6 -179°; C4-O5-C6-F7 179°; C12-C13-N14-O15 0°	2.33

COc1c(OC(F)(F)F)n[nH]c1OCP(C)C

conformer	shape	relative energy (kcal/mol)
1	C1-O2-C3-C4 69°; C3-C4-O5-C6 91°; C4-O5-C6-F7 -58°; N11-C12-O13-C14 134°; C12-O13-C14-P15 143°	0.00
2	C1-O2-C3-C4 59°; C3-C4-O5-C6 88°; C4-O5-C6-F7 60°; N11-C12-O13-C14 -175°; C12-O13-C14-P15 75°	0.01
3	C1-O2-C3-C4 -71°; C3-C4-O5-C6 -95°; C4-O5-C6-F7 176°; N11-C12-O13-C14 -152°; C12-O13-C14-P15 168°	0.21
4	C1-O2-C3-C4 69°; C3-C4-O5-C6 -156°; C4-O5-C6-F7 54°; N11-C12-O13-C14 135°; C12-O13-C14-P15 141°	0.45
5	C1-O2-C3-C4 -77°; C3-C4-O5-C6 125°; C4-O5-C6-F7 71°; N11-C12-O13-C14 -174°; C12-O13-C14-P15 172°	0.45

COc1c(O[C@@H](F)Br)ccc2[nH]c(C(F)(F)F)nc12

conformer	shape	relative energy (kcal/mol)
1	C1-O2-C3-C4 -163°; C3-C4-O5-C6 -71°; C4-O5-C6-F7 167°; N12-C13-C14-F15 126°	0.00
2	C1-O2-C3-C4 155°; C3-C4-O5-C6 -107°; C4-O5-C6-F7 -67°; N12-C13-C14-F15 -131°	0.11
3	C1-O2-C3-C4 167°; C3-C4-O5-C6 76°; C4-O5-C6-F7 78°; N12-C13-C14-F15 129°	0.84
4	C1-O2-C3-C4 164°; C3-C4-O5-C6 74°; C4-O5-C6-F7 79°; N12-C13-C14-F15 -138°	0.88

COc1c(OCCSc2cnon2)cc(NN)c(NO)c1CCO

conformer	shape	relative energy (kcal/mol)
1	C1-O2-C3-C4 78°; C3-C4-O5-C6 175°; C4-O5-C6-C7 105°; O5-C6-C7-S8 -59°; C6-C7-S8-C9 -73°; hydrogen bond N16-H···O20 2.12 Å	0.00
2	C1-O2-C3-C4 -76°; C3-C4-O5-C6 -76°; C4-O5-C6-C7 170°; O5-C6-C7-S8 173°; C6-C7-S8-C9 173°; hydrogen bond N17-H···O20 2.18 Å; hydrogen bond O20-H···O24 1.82 Å	1.96
3	C1-O2-C3-C4 76°; C3-C4-O5-C6 69°; C4-O5-C6-C7 72°; O5-C6-C7-S8 178°; C6-C7-S8-C9 -70°; hydrogen bond N19-H···O24 2.28 Å; hydrogen bond O24-H···O20 2.18 Å	2.43
4	C1-O2-C3-C4 76°; C3-C4-O5-C6 59°; C4-O5-C6-C7 101°; O5-C6-C7-S8 -56°; C6-C7-S8-C9 -53°	2.51
5	C1-O2-C3-C4 73°; C3-C4-O5-C6 65°; C4-O5-C6-C7 55°; O5-C6-C7-S8 57°; C6-C7-S8-C9 67°	4.41

COc1c(OCF)c[nH]c1C(=O)N(C#N)[C@@H]1Cc2ccncc21

conformer	shape	relative energy (kcal/mol)
1	C1-O2-C3-C4 -54°; C3-C4-O5-C6 -145°; C4-O5-C6-F7 -75°; N9-C10-C11-O12 -15°; C10-C11-N13-C14 -34°	0.00
2	C1-O2-C3-C4 54°; C3-C4-O5-C6 143°; C4-O5-C6-F7 75°; N9-C10-C11-O12 15°; C10-C11-N13-C14 34°	0.13
3	C1-O2-C3-C4 -50°; C3-C4-O5-C6 148°; C4-O5-C6-F7 75°; N9-C10-C11-O12 -16°; C10-C11-N13-C14 -34°	0.26
4	C1-O2-C3-C4 -49°; C3-C4-O5-C6 146°; C4-O5-C6-F7 75°; N9-C10-C11-O12 -17°; C10-C11-N13-C14 -31°	2.24
5	C1-O2-C3-C4 -48°; C3-C4-O5-C6 131°; C4-O5-C6-F7 74°; N9-C10-C11-O12 -18°; C10-C11-N13-C14 -31°	2.31

COc1c(OCN(C)c2nnsn2)cccc1O[C@@H](C)C(=O)O

conformer	shape	relative energy (kcal/mol)
1	C1-O2-C3-C4 -81°; C3-C4-O5-C6 169°; C4-O5-C6-N7 -174°; O5-C6-N7-C8 -74°; C6-N7-C9-N10 21°	0.00
2	C1-O2-C3-C4 80°; C3-C4-O5-C6 -170°; C4-O5-C6-N7 174°; O5-C6-N7-C8 72°; C6-N7-C9-N10 166°	2.08
3	C1-O2-C3-C4 97°; C3-C4-O5-C6 53°; C4-O5-C6-N7 132°; O5-C6-N7-C8 72°; C6-N7-C9-N10 -22°	2.18
4	C1-O2-C3-C4 96°; C3-C4-O5-C6 -178°; C4-O5-C6-N7 178°; O5-C6-N7-C8 -68°; C6-N7-C9-N10 -164°	2.90